**Conformers (calculated, gas phase, atoms numbered as in the SMILES, hydrogens last, ±0.1 kcal/mol)**

**CC(=O)Nc1cccc(S(=O)(=O)NCS)c1**

| conformer | shape | relative energy (kcal/mol) |
| --- | --- | --- |
| 1 | C1-C2-N4-C5 -176°; C2-N4-C5-C6 0°; C8-C9-S10-O11 25°; C9-S10-N13-C14 64°; S10-N13-C14-S15 174° | 0.00 |
| 2 | C1-C2-N4-C5 -180°; C2-N4-C5-C6 -2°; C8-C9-S10-O11 -26°; C9-S10-N13-C14 -64°; S10-N13-C14-S15 -172° | 0.05 |
| 3 | C1-C2-N4-C5 -174°; C2-N4-C5-C6 150°; C8-C9-S10-O11 13°; C9-S10-N13-C14 -67°; S10-N13-C14-S15 -173° | 0.07 |
| 4 | C1-C2-N4-C5 -173°; C2-N4-C5-C6 151°; C8-C9-S10-O11 97°; C9-S10-N13-C14 77°; S10-N13-C14-S15 -159° | 0.29 |
| 5 | C1-C2-N4-C5 -177°; C2-N4-C5-C6 161°; C8-C9-S10-O11 141°; C9-S10-N13-C14 62°; S10-N13-C14-S15 173° | 0.48 |

**CC(=O)Nc1cccc(S(=O)(=O)NC[N+](=O)[O-])c1**

| conformer | shape | relative energy (kcal/mol) |
| --- | --- | --- |
| 1 | C1-C2-N4-C5 -173°; C2-N4-C5-C6 170°; C8-C9-S10-O11 21°; C9-S10-N13-C14 -64°; S10-N13-C14-N15 89° | 0.00 |
| 2 | C1-C2-N4-C5 -179°; C2-N4-C5-C6 174°; C8-C9-S10-O11 157°; C9-S10-N13-C14 -63°; S10-N13-C14-N15 88° | 0.05 |
| 3 | C1-C2-N4-C5 -177°; C2-N4-C5-C6 -6°; C8-C9-S10-O11 22°; C9-S10-N13-C14 66°; S10-N13-C14-N15 -86° | 0.07 |
| 4 | C1-C2-N4-C5 179°; C2-N4-C5-C6 3°; C8-C9-S10-O11 170°; C9-S10-N13-C14 -95°; S10-N13-C14-N15 -77° | 2.13 |

**CC(=O)OCNS(=O)(=O)c1cccc(C(=O)O)c1**

| conformer | shape | relative energy (kcal/mol) |
| --- | --- | --- |
| 1 | C1-C2-O4-C5 -174°; C2-O4-C5-N6 120°; O4-C5-N6-S7 -86°; C5-N6-S7-O8 -180°; N6-S7-C10-C11 -105° | 0.00 |
| 2 | C1-C2-O4-C5 -175°; C2-O4-C5-N6 178°; O4-C5-N6-S7 -78°; C5-N6-S7-O8 -166°; N6-S7-C10-C11 99° | 0.00 |
| 3 | C1-C2-O4-C5 -179°; C2-O4-C5-N6 67°; O4-C5-N6-S7 79°; C5-N6-S7-O8 -13°; N6-S7-C10-C11 85° | 0.22 |
| 4 | C1-C2-O4-C5 177°; C2-O4-C5-N6 -161°; O4-C5-N6-S7 80°; C5-N6-S7-O8 -149°; N6-S7-C10-C11 84° | 2.43 |

**CC(=O)OCNS(=O)(=O)c1cccc(C(C)=O)c1**

| conformer | shape | relative energy (kcal/mol) |
| --- | --- | --- |
| 1 | C1-C2-O4-C5 -176°; C2-O4-C5-N6 64°; O4-C5-N6-S7 71°; C5-N6-S7-O8 42°; N6-S7-C10-C11 -81° | 0.00 |
| 2 | C1-C2-O4-C5 -177°; C2-O4-C5-N6 65°; O4-C5-N6-S7 70°; C5-N6-S7-O8 174°; N6-S7-C10-C11 105° | 1.27 |
| 3 | C1-C2-O4-C5 -176°; C2-O4-C5-N6 124°; O4-C5-N6-S7 -88°; C5-N6-S7-O8 -179°; N6-S7-C10-C11 82° | 1.48 |
| 4 | C1-C2-O4-C5 179°; C2-O4-C5-N6 67°; O4-C5-N6-S7 80°; C5-N6-S7-O8 -147°; N6-S7-C10-C11 -100° | 3.43 |
| 5 | C1-C2-O4-C5 -180°; C2-O4-C5-N6 67°; O4-C5-N6-S7 80°; C5-N6-S7-O8 -150°; N6-S7-C10-C11 87° | 3.98 |

**CC(=O)OCNS(=O)(=O)c1cccc(C(C)C)c1**

| conformer | shape | relative energy (kcal/mol) |
| --- | --- | --- |
| 1 | C1-C2-O4-C5 -177°; C2-O4-C5-N6 63°; O4-C5-N6-S7 70°; C5-N6-S7-O8 44°; N6-S7-C10-C11 106° | 0.00 |
| 2 | C1-C2-O4-C5 -177°; C2-O4-C5-N6 63°; O4-C5-N6-S7 69°; C5-N6-S7-O8 175°; N6-S7-C10-C11 108° | 0.02 |
| 3 | C1-C2-O4-C5 176°; C2-O4-C5-N6 -63°; O4-C5-N6-S7 -70°; C5-N6-S7-O8 -174°; N6-S7-C10-C11 -104° | 0.12 |
| 4 | C1-C2-O4-C5 -173°; C2-O4-C5-N6 124°; O4-C5-N6-S7 -86°; C5-N6-S7-O8 -50°; N6-S7-C10-C11 75° | 2.64 |
| 5 | C1-C2-O4-C5 -179°; C2-O4-C5-N6 66°; O4-C5-N6-S7 78°; C5-N6-S7-O8 -23°; N6-S7-C10-C11 76° | 3.90 |

**CC(=O)OCNS(=O)(=O)c1cccc(C(N)=O)c1**

| conformer | shape | relative energy (kcal/mol) |
| --- | --- | --- |
| 1 | C1-C2-O4-C5 -177°; C2-O4-C5-N6 65°; O4-C5-N6-S7 70°; C5-N6-S7-O8 173°; N6-S7-C10-C11 -82° | 0.00 |
| 2 | C1-C2-O4-C5 -176°; C2-O4-C5-N6 65°; O4-C5-N6-S7 65°; C5-N6-S7-O8 34°; N6-S7-C10-C11 100°; hydrogen bond N6-H···O3 2.28 Å | 3.48 |
| 3 | C1-C2-O4-C5 -179°; C2-O4-C5-N6 67°; O4-C5-N6-S7 79°; C5-N6-S7-O8 -19°; N6-S7-C10-C11 77° | 3.59 |
| 4 | C1-C2-O4-C5 175°; C2-O4-C5-N6 -79°; O4-C5-N6-S7 170°; C5-N6-S7-O8 34°; N6-S7-C10-C11 145°; hydrogen bond N16-H···O3 2.07 Å | 4.17 |
| 5 | C1-C2-O4-C5 -177°; C2-O4-C5-N6 66°; O4-C5-N6-S7 68°; C5-N6-S7-O8 25°; N6-S7-C10-C11 114° | 4.19 |